A distorted molecule: calculated positions (Å) and forces (kcal/mol/Å, ±0.2); atoms in the order of the SMILES, hydrogens last

**C=C[C@H](S)O/C=C/c1ccc(Cl)cc1**

Energy above the relaxed shape: 8.6 kcal/mol

atom,x (Å),y (Å),z (Å),Fx (kcal/mol/Å),Fy (kcal/mol/Å),Fz (kcal/mol/Å)
C1,2.049,-1.013,-4.040,8.3,2.8,-17.0
C2,2.124,0.254,-3.681,-1.6,15.3,27.5
C3,1.720,0.783,-2.331,12.1,-31.3,7.2
S4,3.143,1.540,-1.452,5.0,-13.0,-3.1
O5,1.095,-0.275,-1.589,13.5,14.7,-19.3
C6,0.470,0.126,-0.461,-9.3,-35.5,-14.1
C7,-0.436,-0.646,0.106,-25.2,-29.5,-5.6
C8,-1.152,-0.353,1.345,46.8,10.1,-12.0
C9,-2.315,-0.956,1.652,-71.3,-45.6,-12.2
C10,-3.072,-0.710,2.787,31.6,29.4,17.3
C11,-2.518,0.216,3.699,-29.8,-18.4,-12.1
Cl12,-3.455,0.621,5.100,3.5,1.5,2.2
C13,-1.305,0.820,3.451,0.1,9.3,15.3
C14,-0.623,0.494,2.286,9.5,28.5,27.8
H15,1.641,-1.738,-3.376,-4.6,-11.9,4.5
H16,2.431,-1.282,-5.018,-4.3,-5.5,4.3
H17,2.559,1.020,-4.283,4.5,4.9,-12.8
H18,1.061,1.615,-2.426,-18.0,15.1,-2.9
H19,3.964,0.462,-1.567,-7.8,9.2,0.4
H20,0.759,1.011,-0.040,19.9,52.2,19.1
H21,-0.723,-1.561,-0.426,2.8,7.2,5.5
H22,-2.754,-1.663,0.941,5.9,4.7,2.2
H23,-4.032,-1.145,2.975,-4.2,-5.9,-0.7
H24,-0.954,1.546,4.201,3.1,-10.8,-14.5
H25,0.338,0.951,2.168,9.3,2.5,-7.0

Bond to hydrogen, length, relaxed length, force on H away from its neighbour:
C1–H15 1.064 1.080 12.7
C1–H16 1.084 1.079 -4.0
C2–H17 1.067 1.082 12.6
C3–H18 1.066 1.094 23.2
S4–H19 1.360 1.338 -12.0
C6–H20 1.022 1.083 58.7
C7–H21 1.097 1.082 -9.4
C9–H22 1.095 1.082 -6.8
C10–H23 1.071 1.080 6.0
C13–H24 1.101 1.080 -16.0
C14–H25 1.071 1.081 10.2